Computed conformers of O=S(=O)(NC1CCCC1)[C@@H]1CCN[C@@H]2CCCO[C@@H]2CC1 (isolated molecules, atoms numbered as in the SMILES, hydrogens last, from a machine-learned potential, ±0.4 kJ/mol):

conformer: shape | energy above the lowest (kJ/mol)
1: O1-S2-N4-C5 -16°; S2-N4-C5-C6 79°; O1-S2-C10-C11 -56°; N13 on C14 axial; C20 on C19 equatorial | 0.00
2: O1-S2-N4-C5 -16°; S2-N4-C5-C6 163°; O1-S2-C10-C11 -62°; N13 on C14 equatorial; C20 on C19 axial | 0.42
3: O1-S2-N4-C5 -3°; S2-N4-C5-C6 75°; O1-S2-C10-C11 55°; N13 on C14 equatorial; C20 on C19 axial | 0.85
4: O1-S2-N4-C5 -48°; S2-N4-C5-C6 146°; O1-S2-C10-C11 -58°; N13 on C14 axial; C20 on C19 equatorial | 1.19
5: O1-S2-N4-C5 147°; S2-N4-C5-C6 159°; O1-S2-C10-C11 52°; N13 on C14 axial; C20 on C19 equatorial | 1.33